Computed enthalpies of homolysis (gas phase, 298.15 K, ±0.018 eV)

**COCCO[SiH3]**

bond: radicals formed | enthalpy of homolysis (eV)
C-O: methyl radical ([CH3]) + [O]CCO[SiH3] | 3.679
C-C: [CH2]OC + [CH2]O[SiH3] | 3.702
C-O: methoxy radical (C[O]) + [CH2]CO[SiH3] | 3.789
Si-H: COCCO[SiH2] + hydrogen atom ([H]) | 4.014
C-H: CO[CH]CO[SiH3] + hydrogen atom ([H]) | 4.135
C-H: COC[CH]O[SiH3] + hydrogen atom ([H]) | 4.171
C-H: [CH2]OCCO[SiH3] + hydrogen atom ([H]) | 4.194
C-O: [CH2]COC + [O][SiH3] | 4.242
O-Si: COCC[O] + [SiH3] | 4.917

**COC[SiH2]OC**

C-O: methyl radical ([CH3]) + CO[SiH2]C[O] | 3.240
C-O: methoxy radical (C[O]) + [CH2][SiH2]OC | 3.426
C-Si: [CH2]OC + CO[SiH2] | 3.558
C-H: CO[CH][SiH2]OC + hydrogen atom ([H]) | 3.881
C-O: COC[SiH2][O] + methyl radical ([CH3]) | 3.937
Si-H: COC[SiH]OC + hydrogen atom ([H]) | 4.070
C-H: [CH2]OC[SiH2]OC + hydrogen atom ([H]) | 4.182
C-H: [CH2]O[SiH2]COC + hydrogen atom ([H]) | 4.201
O-Si: COC[SiH2] + methoxy radical (C[O]) | 4.998

**COC[SiH2]OCN**

C-O: methyl radical ([CH3]) + NCO[SiH2]C[O] | 3.246
C-O: methoxy radical (C[O]) + [CH2][SiH2]OCN | 3.436
C-Si: [CH2]OC + NCO[SiH2] | 3.568
C-N: [CH2]O[SiH2]COC + amino radical ([NH2]) | 3.874
C-H: CO[CH][SiH2]OCN + hydrogen atom ([H]) | 3.891
C-O: COC[SiH2][O] + [CH2]N | 3.976
Si-H: COC[SiH]OCN + hydrogen atom ([H]) | 4.056
C-H: COC[SiH2]O[CH]N + hydrogen atom ([H]) | 4.127
C-H: [CH2]OC[SiH2]OCN + hydrogen atom ([H]) | 4.129
N-H: COC[SiH2]OC[NH] + hydrogen atom ([H]) | 4.432
O-Si: COC[SiH2] + NC[O] | 5.013